Calculated proton affinities (gas phase, 298.15 K, ±0.5 kcal/mol):

**NCCC=CCC(=O)O**

ion formed,atom,proton affinity (kcal/mol)
[NH3+]CCC=CCC(=O)O,N,232.0

**Nc1ncc(O)cn1**

ion formed,atom,proton affinity (kcal/mol)
Nc1ncc(O)c[nH+]1,N,218.9
[NH3+]c1ncc(O)cn1,N,207.0
Nc1ncc([OH2+])cn1,O,174.2